## Calculated conformers (isolated molecules, atoms numbered as in the SMILES, hydrogens last, from a machine-learned potential, ±0.4 kJ/mol)

### NC(=O)c1cc(C(=O)O/C=N\O)ncn1

{"conformer": "1", "shape": "H16-N1-C2-O3 1°; N1-C2-C4-C5 -180°; C5-C6-C7-O8 180°; C6-C7-O9-C10 -180°; C7-O9-C10-N11 179°", "relative_energy_kj_per_mol": 0.00}
{"conformer": "2", "shape": "H16-N1-C2-O3 180°; N1-C2-C4-C5 -180°; C5-C6-C7-O8 0°; C6-C7-O9-C10 -179°; C7-O9-C10-N11 -179°", "relative_energy_kj_per_mol": 0.08}
{"conformer": "3", "shape": "H16-N1-C2-O3 -180°; N1-C2-C4-C5 180°; C5-C6-C7-O8 0°; C6-C7-O9-C10 180°; C7-O9-C10-N11 -180°", "relative_energy_kj_per_mol": 5.22}

### NC(=O)c1cc([C@@H](CS)[C@@H]2CNCO2)c(C(=O)O)cc1S

{"conformer": "1", "shape": "H22-N1-C2-O3 -7°; N1-C2-C4-C5 31°; C5-C6-C7-C8 -24°; C6-C7-C8-S9 -56°; C7-C8-S9-H28 -159°", "relative_energy_kj_per_mol": 0.00}
{"conformer": "2", "shape": "H22-N1-C2-O3 -2°; N1-C2-C4-C5 -146°; C5-C6-C7-C8 -50°; C6-C7-C8-S9 -63°; C7-C8-S9-H28 177°", "relative_energy_kj_per_mol": 2.82}
{"conformer": "3", "shape": "H22-N1-C2-O3 -6°; N1-C2-C4-C5 32°; C5-C6-C7-C8 -23°; C6-C7-C8-S9 -67°; C7-C8-S9-H28 45°", "relative_energy_kj_per_mol": 3.54}
{"conformer": "4", "shape": "H22-N1-C2-O3 6°; N1-C2-C4-C5 -35°; C5-C6-C7-C8 101°; C6-C7-C8-S9 -54°; C7-C8-S9-H28 -163°", "relative_energy_kj_per_mol": 4.70}
{"conformer": "5", "shape": "H22-N1-C2-O3 -163°; N1-C2-C4-C5 36°; C5-C6-C7-C8 -24°; C6-C7-C8-S9 -152°; C7-C8-S9-H28 -53°", "relative_energy_kj_per_mol": 10.40}

### NC(=O)c1cc([C@@H](CS)[C@H]2CNCO2)c(C(=O)O)cc1S

{"conformer": "1", "shape": "H22-N1-C2-O3 -167°; N1-C2-C4-C5 32°; C5-C6-C7-C8 -82°; C6-C7-C8-S9 69°; C7-C8-S9-H28 76°", "relative_energy_kj_per_mol": 0.00}
{"conformer": "2", "shape": "H22-N1-C2-O3 4°; N1-C2-C4-C5 -29°; C5-C6-C7-C8 -72°; C6-C7-C8-S9 -65°; C7-C8-S9-H28 -62°", "relative_energy_kj_per_mol": 0.67}
{"conformer": "3", "shape": "H22-N1-C2-O3 -5°; N1-C2-C4-C5 33°; C5-C6-C7-C8 -85°; C6-C7-C8-S9 67°; C7-C8-S9-H28 78°", "relative_energy_kj_per_mol": 7.41}
{"conformer": "4", "shape": "H22-N1-C2-O3 169°; N1-C2-C4-C5 -28°; C5-C6-C7-C8 -26°; C6-C7-C8-S9 80°; C7-C8-S9-H28 -177°", "relative_energy_kj_per_mol": 13.43}
{"conformer": "5", "shape": "H22-N1-C2-O3 177°; N1-C2-C4-C5 148°; C5-C6-C7-C8 -38°; C6-C7-C8-S9 -147°; C7-C8-S9-H28 66°", "relative_energy_kj_per_mol": 22.50}